Computed reaction energies (gas phase, 298.15 K, machine-learned potential, ±3 kJ/mol)

| reaction | type | ΔH (kJ/mol) |
| --- | --- | --- |
| Sc1coc(Cc2ccccc2)n1 + O[N+](=O)[O-] (nitric acid) → O=[N+]([O-])c1ccccc1Cc1nc(S)co1 + O (water) | nitration of the aromatic ring with nitric acid | -119.6 |
| Sc1coc(Cc2ccccc2)n1 + ClCl (chlorine) → Sc1nc(Cc2ccccc2)oc1Cl + Cl (hydrogen chloride) | chlorination of the aromatic ring | -106.2 |
| Sc1nc(-c2ccccc2)co1 + O[N+](=O)[O-] (nitric acid) → O=[N+]([O-])c1ccccc1-c1coc(S)n1 + O (water) | nitration of the aromatic ring with nitric acid | -105.7 |
| Sc1nc(-c2ccccc2)co1 + ClCl (chlorine) → Sc1nc(-c2ccccc2Cl)co1 + Cl (hydrogen chloride) | chlorination of the aromatic ring | -120.0 |
| Sc1nc(Br)co1 + ClCl (chlorine) → Sc1nc(Br)c(Cl)o1 + Cl (hydrogen chloride) | chlorination of the aromatic ring | -102.7 |
| Sc1nc(Br)co1 + O[N+](=O)[O-] (nitric acid) → O=[N+]([O-])c1oc(S)nc1Br + O (water) | nitration of the aromatic ring with nitric acid | -84.7 |
| Sc1nc(Cc2ccccc2)co1 + C (methane) → Cc1ccccc1 (toluene) + Cc1coc(S)n1 | exchange of groups with methane | 7.5 |
| Sc1nc(Cc2ccccc2)co1 + O[N+](=O)[O-] (nitric acid) → O=[N+]([O-])c1ccc(Cc2coc(S)n2)cc1 + O (water) | nitration of the aromatic ring with nitric acid | -128.6 |